(CaO)2 clusters (±0.05 eV), computed

| isomer | shape | neighbours per atom | relative energy (eV) |
| --- | --- | --- | --- |
| A | flat | 2.0 | 0.0 |
| B | flat | 1.5 | 2.6 |
| C | flat | 2.5 | 3.1 |
| D | flat | 2.0 | 4.0 |
| E | long | 2.0 | 4.1 |
| F | straight | 1.5 | 4.8 |

Isomer A (Å):
atom,x,y,z
Ca,1.054,2.052,-0.769
Ca,-0.929,-0.063,-0.300
O,0.357,0.438,-1.801
O,-0.231,1.550,0.733

Neighbours:
Ca: 2 with 2 O
O: 2 with 2 Ca

Isomer B (Å):
O -2.470 0.115 -2.680
Ca -0.851 0.641 -1.569
Ca -4.108 -0.542 -3.592
O 0.112 0.253 0.310

Neighbours:
Ca: 1 with 2 O, 1 with 1 O
O: 1 with 2 Ca, 1 with 1 Ca

Isomer C (Å):
O (-0.45, -1.24, 0.49); O (0.09, -0.34, -0.65); Ca (-0.87, 0.83, 0.89); Ca (0.57, -2.40, -1.00)

Neighbours:
Ca: 2 with 2 O
O: 2 with 2 Ca and 1 O


(CaSO4)2 clusters (machine-learned potential, ±0.5 kcal/mol)

isomer	shape	neighbours per atom	relative energy (kcal/mol)
A	long	2.7	0
B	long	2.7	5
C	compact	2.3	58
D	long	2.7	73
E	long	2.7	77
F	long	3.0	78
G	compact	2.5	81

Isomer A (Å):
O (1.77, 1.64, 0.32); O (-0.42, 1.14, 1.05); S (0.28, 1.84, -0.06); O (0.15, 1.06, -1.31); Ca (2.17, 0.09, -1.31); O (-0.06, 3.21, -0.18); O (3.37, -0.78, 2.04); O (3.94, -0.87, -0.32); S (3.24, -1.56, 0.79); O (1.75, -1.34, 0.42); Ca (1.36, 0.21, 2.05); O (3.56, -2.94, 0.91)

Neighbours:
Ca: 2 with 4 O
O: 4 with 1 Ca and 1 S, 2 with 2 Ca and 1 S, 2 with 1 S
S: 2 with 4 O

Isomer B (Å):
atom,x,y,z
O,0.304,0.605,-1.165
S,-0.257,-0.764,-1.002
O,0.512,-1.787,-1.613
O,-0.328,-0.904,0.533
Ca,0.189,1.312,0.949
O,-1.695,-0.767,-1.383
O,-3.449,1.458,0.829
O,-1.670,0.792,2.225
S,-2.471,2.036,1.791
O,-3.062,2.721,2.883
Ca,-2.619,-0.605,0.643
O,-1.448,2.826,1.053

Neighbours:
Ca: 2 with 4 O
O: 4 with 1 Ca and 1 S, 2 with 1 S, 2 with 2 Ca and 1 S
S: 2 with 4 O

Isomer C (Å):
atom,x,y,z
S,0.231,-2.105,-0.906
O,1.518,1.417,-1.710
Ca,-0.432,1.034,-1.900
O,-0.387,-1.717,0.552
Ca,2.548,0.286,-0.427
O,1.081,0.101,1.296
S,-0.339,-0.228,1.215
O,-0.997,-0.404,2.450
O,-0.463,-1.235,-1.851
O,1.645,-1.755,-0.820
O,-0.051,-3.481,-1.022
O,-1.019,0.634,0.254

Neighbours:
Ca: 2 with 3 O
O: 4 with 1 Ca and 1 S, 2 with 1 S, 1 with 2 Ca, 1 with 2 S
S: 2 with 4 O


MgCl2 clusters by size (errors not measured)

units,shape,neighbours per atom,"binding energy per unit, from single units (kcal/mol)"
2,flat,2.0,21.3
3,long,2.2,29.0
4,long,2.7,33.4
5,long,2.8,36.0


ZnCl2 clusters (from a machine-learned potential, ±0.05 eV)

isomer,shape,neighbours per atom,relative energy (eV)
A,straight,1.3,0.0
B,flat,1.3,3.9
C,straight,1.3,4.0

Isomer A (Å):
Cl (2.44, -0.81, -1.97); Cl (0.32, -1.11, 1.56); Zn (1.38, -0.96, -0.21)

Neighbours:
Cl: 2 with 1 Zn
Zn: 1 with 2 Cl

Isomer B (Å):
atom,x,y,z
Zn,-0.887,-0.034,0.584
Cl,-0.404,0.107,-1.690
Cl,1.399,-0.149,0.153

Neighbours:
Cl: 2 with 1 Zn
Zn: 1 with 2 Cl

Isomer C (Å):
3
ZnCl2
Cl     -0.415     -0.072      0.190
Cl      1.207     -1.722      0.011
Zn     -1.967      1.506      0.361

Neighbours:
Cl: 1 with 1 Cl and 1 Zn, 1 with 1 Cl
Zn: 1 with 1 Cl